Distorted molecules, calculated positions (Å) and forces (meV/Å, ±9). Atoms in the order of the SMILES, hydrogens last

COC(=O)CC(=O)C1CC1

Energy above the relaxed shape: 608 meV

C1: at (-2.459, 2.494, -0.059); force (5080, -3992, -7980)
O2: at (-2.153, 1.094, 0.278); force (-572, 477, 876)
C3: at (-1.485, 0.339, -0.602); force (-174, 615, -71)
O4: at (-1.115, 0.733, -1.680); force (25, 20, -66)
C5: at (-1.226, -1.040, -0.051); force (-25, 10, 72)
C6: at (0.139, -1.115, 0.624); force (-1, 23, -20)
O7: at (0.239, -1.474, 1.777); force (-2, -12, 15)
C8: at (1.314, -0.755, -0.202); force (1, -6, -21)
C9: at (2.588, -1.531, 0.068); force (-19, -30, 53)
C10: at (2.483, -0.123, 0.525); force (6, 14, -19)
H11: at (-2.987, 2.437, -1.068); force (216, 408, 1532)
H12: at (-1.453, 2.947, -0.343); force (-1377, -118, 767)
H13: at (-2.936, 2.911, 0.654); force (-3173, 2566, 4908)
H14: at (-1.980, -1.316, 0.679); force (5, -1, -11)
H15: at (-1.228, -1.732, -0.892); force (-5, 5, -19)
H16: at (1.116, -0.436, -1.214); force (0, -1, 9)
H17: at (2.508, -2.302, 0.821); force (6, 29, -26)
H18: at (3.206, -1.754, -0.786); force (12, -3, -19)
H19: at (2.335, 0.042, 1.581); force (0, 0, 16)
H20: at (3.028, 0.637, -0.011); force (-2, -5, 4)

Bond to hydrogen, length, relaxed length, force on H away from its neighbour:
C1–H11 1.140 1.087 -1476
C1–H12 1.139 1.086 -1454
C1–H13 0.954 1.084 6377
C5–H14 1.085 1.085 -11
C5–H15 1.089 1.089 12
C8–H16 1.079 1.079 -9
C9–H17 1.081 1.081 -39
C9–H18 1.077 1.077 23
C10–H19 1.079 1.079 16
C10–H20 1.078 1.078 -7

N/C=C/[C@@H](O)C(F)F

Energy above the relaxed shape: 477 meV

N1: at (-1.236, 1.674, 1.984); force (-30, -5345, -1416)
C2: at (-0.935, 1.056, 0.781); force (504, -1057, -640)
C3: at (-0.293, -0.133, 0.639); force (-218, 872, 950)
C4: at (-0.042, -0.766, -0.687); force (1357, -1510, 580)
O5: at (-0.508, 0.009, -1.712); force (-750, 1260, -1203)
C6: at (1.491, -0.969, -0.909); force (-2190, -2017, 442)
F7: at (1.658, -1.569, -2.130); force (160, -6, 356)
F8: at (1.984, -1.808, 0.060); force (-37, 438, -671)
H9: at (-0.777, 1.356, 2.778); force (815, -524, 1314)
H10: at (-1.357, 2.570, 1.921); force (-849, 6039, -156)
H11: at (-1.284, 1.551, -0.133); force (46, -68, 575)
H12: at (0.098, -0.643, 1.542); force (-296, 197, -778)
H13: at (-0.494, -1.778, -0.725); force (244, 231, 117)
H14: at (-0.370, -0.407, -2.571); force (67, -108, 426)
H15: at (1.998, -0.064, -0.915); force (1175, 1601, 104)

Bond to hydrogen, length, relaxed length, force on H away from its neighbour:
N1–H9 0.971 1.008 1632
N1–H10 0.906 1.004 6094
C2–H11 1.096 1.082 -525
C3–H12 1.108 1.082 -829
C4–H13 1.109 1.097 -314
O5–H14 0.964 0.960 -323
C6–H15 1.037 1.088 1970

COC(=O)C[C@@H](N)[C@H]1CO1

Energy above the relaxed shape: 9990 meV

C1: at (-1.744, 0.134, -3.214); force (1142, 3457, -8250)
O2: at (-1.165, 0.762, -2.103); force (-6326, 9964, -12674)
C3: at (-0.658, 0.005, -1.453); force (2960, -13190, 13583)
O4: at (-0.936, -1.197, -1.197); force (-146, -983, -3857)
C5: at (-0.132, 0.467, -0.271); force (9638, 3272, -2546)
C6: at (0.461, -0.408, 0.637); force (5740, -4574, 6501)
N7: at (1.575, -1.444, 0.166); force (3046, 7325, 6185)
C8: at (1.306, 0.353, 1.903); force (-5068, -2159, 1167)
C9: at (0.617, 0.549, 3.349); force (-8169, 7260, -4402)
O10: at (1.304, -0.443, 3.313); force (6732, -6979, -1829)
H11: at (-2.672, -0.174, -3.077); force (-3631, -2345, 1545)
H12: at (-2.131, 0.999, -4.119); force (1570, -1458, 2874)
H13: at (-1.148, -0.504, -4.024); force (-574, 929, 2954)
H14: at (0.984, 1.114, -0.824); force (-2600, -1040, 1744)
H15: at (-0.482, 1.100, 0.374); force (-3322, 4679, 2286)
H16: at (-0.262, -0.964, 1.260); force (-159, 91, -587)
H17: at (1.890, -1.983, 0.985); force (-497, 513, -578)
H18: at (1.099, -1.941, -0.369); force (-4876, -6252, -6177)
H19: at (2.195, 0.841, 1.709); force (1807, 593, -13)
H20: at (0.881, 1.561, 3.619); force (297, -16, 1476)
H21: at (-0.586, 0.339, 3.257); force (2438, 915, 598)

Bond to hydrogen, length, relaxed length, force on H away from its neighbour:
C1–H11 0.987 1.087 4359
C1–H12 1.310 1.082 -3411
C1–H13 1.191 1.087 -2794
C5–H14 1.404 1.091 -3234
C5–H15 0.969 1.091 5777
C6–H16 1.105 1.096 -273
N7–H17 1.030 1.012 -880
N7–H18 0.872 1.013 10019
C8–H19 1.033 1.087 1839
C9–H20 1.080 1.082 427
C9–H21 1.225 1.083 -2597